**Enthalpies of homolysis of CCOC1CCSCN1, computed (isolated molecules, 298.15 K, from a machine-learned potential, ±2 kJ/mol)**

bond  radicals formed         enthalpy of homolysis (kJ/mol)
C-O   CC[O] + [CH]1CCSCN1     362
C-O   [CH2]C + [O]C1CCSCN1    363
C-C   [CH3] + [CH2]OC1CCSCN1  369
C-H   CCOC1CCS[CH]N1 + [H]    389
C-H   CCOC1C[CH]SCN1 + [H]    390
C-H   CCO[C]1CCSCN1 + [H]     397
C-H   C[CH]OC1CCSCN1 + [H]    401
N-H   CCOC1CCSC[N]1 + [H]     402
C-H   CCOC1[CH]CSCN1 + [H]    418
C-H   [CH2]COC1CCSCN1 + [H]   429